Electron affinities of radicals, calculated (isolated molecules, 298.15 K, ±0.6 kcal/mol)

radical: anion; electron affinity (kcal/mol)
O=C1OCC(Cc2ccccc2)[C]1CCO: O=C1OCC(Cc2ccccc2)[C-]1CCO; 50.1
[O]CCC1C(=O)OCC1Cc1ccccc1: O=C1OCC(Cc2ccccc2)C1CC[O-]; 58.2